Conformers, calculated (gas phase, atoms numbered as in the SMILES, hydrogens last, from a machine-learned potential, ±0.4 kJ/mol):

**COC(=O)c1nccc(N)n1**

| conformer | shape | ΔE (kJ/mol) |
| --- | --- | --- |
| 1 | C1-O2-C3-O4 0°; O2-C3-C5-N6 0°; C8-C9-N10-H17 168° | 0.00 |
| 2 | C1-O2-C3-O4 0°; O2-C3-C5-N6 -180°; C8-C9-N10-H17 20° | 1.46 |
| 3 | C1-O2-C3-O4 177°; O2-C3-C5-N6 -70°; C8-C9-N10-H17 -167° | 23.54 |

**COC(=O)c1nccc(OC(C)=O)n1**

| conformer | shape | ΔE (kJ/mol) |
| --- | --- | --- |
| 1 | C1-O2-C3-O4 0°; O2-C3-C5-N6 -23°; C8-C9-O10-C11 -43°; C9-O10-C11-C12 178° | 0.00 |
| 2 | C1-O2-C3-O4 -1°; O2-C3-C5-N6 -6°; C8-C9-O10-C11 46°; C9-O10-C11-C12 -178° | 0.12 |
| 3 | C1-O2-C3-O4 1°; O2-C3-C5-N6 -175°; C8-C9-O10-C11 -46°; C9-O10-C11-C12 179° | 0.50 |
| 4 | C1-O2-C3-O4 0°; O2-C3-C5-N6 -176°; C8-C9-O10-C11 91°; C9-O10-C11-C12 174° | 2.18 |
| 5 | C1-O2-C3-O4 1°; O2-C3-C5-N6 24°; C8-C9-O10-C11 158°; C9-O10-C11-C12 -35° | 5.86 |

**COCc1ccnc(-c2ccc(C)cc2)n1**

| conformer | shape | ΔE (kJ/mol) |
| --- | --- | --- |
| 1 | C1-O2-C3-C4 178°; O2-C3-C4-C5 0°; N7-C8-C9-C10 -3° | 0.00 |
| 2 | C1-O2-C3-C4 77°; O2-C3-C4-C5 20°; N7-C8-C9-C10 0° | 2.15 |
| 3 | C1-O2-C3-C4 70°; O2-C3-C4-C5 -163°; N7-C8-C9-C10 1° | 12.42 |
| 4 | C1-O2-C3-C4 -71°; O2-C3-C4-C5 103°; N7-C8-C9-C10 -176° | 12.70 |

**COCc1ccnc(-c2ccc(Cl)cc2)n1**

| conformer | shape | ΔE (kJ/mol) |
| --- | --- | --- |
| 1 | C1-O2-C3-C4 179°; O2-C3-C4-C5 -1°; N7-C8-C9-C10 177° | 0.00 |
| 2 | C1-O2-C3-C4 77°; O2-C3-C4-C5 19°; N7-C8-C9-C10 0° | 2.49 |